Computed acidities of NC(=O)N1CC1(N)C(OCc1ccccc1)c1ncon1 (isolated molecules, 298.15 K, machine-learned potential, ±3 kJ/mol)

{"ion_formed": "[NH-]C(=O)N1CC1(N)C(OCc1ccccc1)c1ncon1", "atom": "N", "deprotonation_enthalpy_kj_per_mol": 1472}